**Reaction thermochemistry, computed (isolated molecules, 298.15 K, ±0.017 to 0.05 eV)**

reaction: type | reaction enthalpy (eV) | ΔG (eV)
- CN(C=CS(C)(=O)=O)CS(C)(=O)=O + Cl = CN(CS(C)(=O)=O)C(Cl)CS(C)(=O)=O: addition of hydrogen chloride to the C=C bond | -0.479 | 0.017
- CN(C=CS(C)(=O)=O)CS(C)(=O)=O + C=CC=C = CN(CS(C)(=O)=O)C1CC=CCC1S(C)(=O)=O: Diels-Alder reaction with 1,3-butadiene | -1.415 | -0.728
- C=Cc1cnncc1S(=O)(=O)c1cc2ncncc2c(C=C)n1 + BrBr = C=Cc1cnncc1S(=O)(=O)c1cc2ncncc2c(C(Br)CBr)n1: addition of bromine to the C=C bond | -1.199 | -0.652
- C=Cc1cnncc1S(=O)(=O)c1cc2ncncc2c(C=C)n1 + O = C=Cc1cnncc1S(=O)(=O)c1cc2ncncc2c(CCO)n1: addition of water to the C=C bond | -0.432 | 0.087
- COC(=O)N1CC(C2CC2)CC1=O + ClCl = COC(=O)N1CC(C2CC2Cl)CC1=O + Cl: chlorination of a saturated carbon | -1.201 | -1.163
- COC(=O)N1CC(C2CC2)CC1=O + [H][H] = COC(=O)N1CC(C(C)C)CC1=O: opening of the three-membered ring with hydrogen | -1.640 | -1.282
- CCc1cccc(C2CC2)n1 + O[N+](=O)[O-] = CCc1cc([N+](=O)[O-])cc(C2CC2)n1 + O: nitration of the aromatic ring with nitric acid | -1.269 | -1.208
- CC=Cc1cccc(S)c1 + O[N+](=O)[O-] = CC=Cc1cc(S)cc([N+](=O)[O-])c1 + O: nitration of the aromatic ring with nitric acid | -1.318 | -1.244
- CC=Cc1cccc(S)c1 + Cl = CCC(Cl)c1cccc(S)c1: addition of hydrogen chloride to the C=C bond | -0.524 | -0.028
- NNC1CCCCO1 + ClCl = NNC1CCCC(Cl)O1 + Cl: chlorination of a saturated carbon | -1.480 | -1.455
- NNC1CCCCO1 + ClCl = NNC1(Cl)CCCCO1 + Cl: chlorination of a saturated carbon | -1.589 | -1.553
- CC(=O)CC(=O)Nc1cccc(C=O)c1 + [H][H] = CC(O)CC(=O)Nc1cccc(C=O)c1: hydrogenation of the C=O bond | -0.661 | -0.259
- CC(=O)CC(=O)Nc1cccc(C=O)c1 + C = CC(=O)Nc1cccc(C=O)c1 + CC(C)=O: exchange of groups with methane | 0.147 | -0.006
- CCN=[N+]=[N-] + C#C = CCn1ccnn1: addition of acetylene to the azide | -2.863 | -2.319
- CCN=[N+]=[N-] + [H][H] = CCN + N#N: reduction of the azide with hydrogen | -3.280 | -3.348
- N#Cc1ccnc(S)c1 + O[N+](=O)[O-] = N#Cc1ccnc(S)c1[N+](=O)[O-] + O: nitration of the aromatic ring with nitric acid | -0.806 | -0.741
- N#Cc1ccnc(S)c1 + O = NC(=O)c1ccnc(S)c1: addition of water to the C≡N bond | -0.819 | -0.328
- Oc1nc(-c2ccccc2)cs1 + ClCl = Oc1nc(-c2ccc(Cl)cc2)cs1 + Cl: chlorination of the aromatic ring | -1.279 | -1.258
- Oc1nc(-c2ccccc2)cs1 + ClCl = Oc1nc(-c2cccc(Cl)c2)cs1 + Cl: chlorination of the aromatic ring | -1.279 | -1.253
- NC(=O)C(N)C(=O)NCCc1ccccc1 + ClCl = NC(=O)C(N)C(=O)NCCc1ccccc1Cl + Cl: chlorination of the aromatic ring | -1.263 | -1.241
- NC(=O)C(N)C(=O)NCCc1ccccc1 + O = N + NC(C(=O)O)C(=O)NCCc1ccccc1: hydrolysis of the C(=O)-N bond | 0.167 | 0.184
- O=C(Nc1cnno1)NC1(NC(=O)c2ncncn2)CCC1Br + Cl = O=C(Nc1cnno1)NC1(NC(=O)c2ncncn2)CCC1Cl + Br: exchange of bromine for chlorine | 0.075 | 0.069
- O=C(Nc1cnno1)NC1(NC(=O)c2ncncn2)CCC1Br + ClCl = O=C(Nc1onnc1Cl)NC1(NC(=O)c2ncncn2)CCC1Br + Cl: chlorination of the aromatic ring | -1.017 | -0.971